Geometry (calculated, isolated molecules, Å, at the energy minimum)

**CC#C[P@@H]Cc1ccc(OC)cc1, C11H13OP**

Rotational constants (GHz): 1.079, 0.386, 0.314

26
CC#C[P@@H]Cc1ccc(OC)cc1 C11H13OP
H -0.44 -2.47 0.41
H -3.34 -1.52 -2.79
H -3.93 -0.51 -1.45
C -1.37 -1.16 -0.99
H -4.39 -2.23 -1.55
P 2.36 2.47 0.28
C 1.83 1.64 1.75
H 1.10 3.01 -0.06
C 2.31 1.06 -0.93
C -1.23 -0.03 -1.79
H 2.53 1.51 -1.90
H 0.66 -0.52 3.80
C -0.31 -1.58 -0.19
C 1.57 1.08 2.79
C 0.87 -0.87 -0.18
H 1.69 -1.20 0.45
C 1.04 0.27 -0.97
H 3.16 0.42 -0.68
C -3.59 -1.51 -1.73
H 2.12 0.11 4.58
H 0.61 1.02 4.65
H 0.08 1.55 -2.39
H -2.03 0.31 -2.42
O -2.50 -1.92 -0.94
C -0.02 0.67 -1.77
C 1.22 0.38 4.02

**CN(C)c1cccc(C(=O)NCBr)c1, C10H13BrN2O**

Rotational constants (GHz): 1.468, 0.178, 0.166

27
CN(C)c1cccc(C(=O)NCBr)c1 C10H13BrN2O
N -1.44 -1.43 1.74
H -1.80 0.45 2.59
H -2.12 -3.36 1.27
C 0.93 1.96 -0.84
H -0.73 -3.09 -0.26
C -0.41 -2.06 -0.38
Br 3.70 3.58 -2.51
C 0.47 0.54 -0.74
N 1.13 2.43 -2.12
H 1.33 -0.18 -2.59
C -0.22 0.20 0.41
C 1.73 3.69 -2.34
H 0.52 -2.48 -2.25
H -2.00 -0.93 3.66
H -0.62 -3.34 2.22
H 1.55 4.33 -1.48
H 1.40 4.13 -3.27
H -0.37 0.97 1.15
C 0.74 -0.41 -1.72
H -0.37 -0.37 3.23
C -1.39 -0.52 2.86
H -2.17 -2.92 2.97
C 0.30 -1.71 -1.52
O 1.08 2.67 0.13
H 1.05 1.79 -2.89
C -0.70 -1.11 0.61
C -1.59 -2.84 2.06

**O=C(Oc1cnnnc1)c1nc(S(=O)(=O)c2cnncn2)ns1, C9H4N8O4S2**

Rotational constants (GHz): 0.350, 0.130, 0.106

27
O=C(Oc1cnnnc1)c1nc(S(=O)(=O)c2cnncn2)ns1 C9H4N8O4S2
H 3.71 -1.34 1.78
O 4.45 0.26 -1.71
C 1.93 -3.20 -0.85
O -2.30 2.29 -1.36
C 2.01 1.05 -1.25
N 2.80 -3.12 1.26
C 3.20 -1.88 1.00
C -3.14 0.87 2.25
H -2.28 0.92 2.90
H -4.21 0.78 -0.93
C -0.07 1.55 -1.16
N 2.01 1.77 -2.35
O 3.83 0.96 0.60
C -1.50 1.64 -0.75
C -3.02 0.89 0.87
C -4.18 0.79 0.14
S 3.52 0.33 -0.64
O -1.74 0.91 0.35
N -4.34 0.78 2.83
N 2.30 -1.97 -1.20
C 2.94 -1.32 -0.25
N -5.36 0.70 0.77
N 0.87 0.88 -0.53
S 0.49 2.33 -2.57
H 1.40 -3.79 -1.59
N -5.43 0.71 2.09
N 2.15 -3.80 0.32

**C#CC[C@@H](CN)C(=O)O, C6H9NO2**

Rotational constants (GHz): 2.381, 1.148, 0.811

18
C#CC[C@@H](CN)C(=O)O C6H9NO2
H -0.48 1.01 0.71
H -0.77 2.32 -3.48
N -1.58 -1.35 0.79
O 2.17 0.29 1.84
C 1.05 -0.11 1.65
H 0.14 -1.78 -0.31
C 1.17 0.87 -0.65
C -0.53 -0.93 -0.16
H -0.45 -1.16 2.15
H -1.95 -2.26 0.54
H -2.35 -0.70 0.77
C -0.22 1.90 -2.68
H -0.94 -0.66 -1.14
H 1.78 1.64 -0.18
H 1.86 0.11 -1.02
O 0.42 -0.89 2.53
C 0.25 0.25 0.40
C 0.42 1.44 -1.77